Effects of one substituent (computed, gas phase, 298.15 K, machine-learned potential, ±0.5 kcal/mol)

Bond dissociation enthalpy

{"substituent": "tert-butyl", "molecule": "CC(C)(C)CNS(=O)(=O)c1cccc(C(N)=O)c1", "product": "CC(C)(C)CNS(=O)(=O)c1[c]ccc(C(N)=O)c1 + [H]", "bond_dissociation_enthalpy_kcal_per_mol": 114.4}
{"substituent": "acetoxy", "molecule": "CC(=O)OCNS(=O)(=O)c1cccc(C(N)=O)c1", "product": "CC(=O)OCNS(=O)(=O)c1[c]ccc(C(N)=O)c1 + [H]", "bond_dissociation_enthalpy_kcal_per_mol": 114.7}
{"substituent": "dimethylamino", "molecule": "CN(C)CNS(=O)(=O)c1cccc(C(N)=O)c1", "product": "CN(C)CNS(=O)(=O)c1[c]ccc(C(N)=O)c1 + [H]", "bond_dissociation_enthalpy_kcal_per_mol": 114.5}
{"substituent": "ethyl", "molecule": "CCCNS(=O)(=O)c1cccc(C(N)=O)c1", "product": "CCCNS(=O)(=O)c1[c]ccc(C(N)=O)c1 + [H]", "bond_dissociation_enthalpy_kcal_per_mol": 114.5}
{"substituent": "methoxycarbonyl", "molecule": "COC(=O)CNS(=O)(=O)c1cccc(C(N)=O)c1", "product": "COC(=O)CNS(=O)(=O)c1[c]ccc(C(N)=O)c1 + [H]", "bond_dissociation_enthalpy_kcal_per_mol": 115.0}

{"substituent": "acetoxy", "molecule": "C#CCNC(=O)OCOC(C)=O", "product": "C#CC[N]C(=O)OCOC(C)=O + [H]", "bond_dissociation_enthalpy_kcal_per_mol": 109.3}
{"substituent": "ethynyl", "molecule": "C#CCNC(=O)OCC#C", "product": "C#CC[N]C(=O)OCC#C + [H]", "bond_dissociation_enthalpy_kcal_per_mol": 108.8}
{"substituent": "methylthio", "molecule": "C#CCNC(=O)OCSC", "product": "C#CC[N]C(=O)OCSC + [H]", "bond_dissociation_enthalpy_kcal_per_mol": 109.2}
{"substituent": "ethyl", "molecule": "C#CCNC(=O)OCCC", "product": "C#CC[N]C(=O)OCCC + [H]", "bond_dissociation_enthalpy_kcal_per_mol": 108.3}
{"substituent": "formyl", "molecule": "C#CCNC(=O)OCC=O", "product": "C#CC[N]C(=O)OCC=O + [H]", "bond_dissociation_enthalpy_kcal_per_mol": 108.4}

Deprotonation enthalpy

{"substituent": "H", "molecule": "CNC(=O)C(N)CCO", "product": "CNC(=O)[C-](N)CCO", "deprotonation_enthalpy_kcal_per_mol": 368.5}
{"substituent": "hydroxy", "molecule": "NC(CCO)C(=O)NCO", "product": "N[C-](CCO)C(=O)NCO", "deprotonation_enthalpy_kcal_per_mol": 359.6}
{"substituent": "phenoxy", "molecule": "NC(CCO)C(=O)NCOc1ccccc1", "product": "N[C-](CCO)C(=O)NCOc1ccccc1", "deprotonation_enthalpy_kcal_per_mol": 360.5}
{"substituent": "mercapto", "molecule": "NC(CCO)C(=O)NCS", "product": "N[C-](CCO)C(=O)NCS", "deprotonation_enthalpy_kcal_per_mol": 364.2}
{"substituent": "phenyl", "molecule": "NC(CCO)C(=O)NCc1ccccc1", "product": "N[C-](CCO)C(=O)NCc1ccccc1", "deprotonation_enthalpy_kcal_per_mol": 364.4}